Enthalpies of homolysis (calculated, isolated molecules, 298.15 K, ±0.02 eV):

C=Cc1ccnc(C#N)c1

bond,radicals formed,enthalpy of homolysis (eV)
C-C,[CH]=C + N#Cc1c[c]ccn1,5.053
C-C,C=Cc1c[c]ncc1 + [C]#N,5.475
C-H,[CH]=Cc1ccnc(C#N)c1 + [H],4.824
C-H,C=[C]c1ccnc(C#N)c1 + [H],4.505
C-H,C=Cc1[c]cnc(C#N)c1 + [H],4.919
C-H,C=Cc1c[c]nc(C#N)c1 + [H],4.699
C-H,C=Cc1[c]c(C#N)ncc1 + [H],4.945

C=Cc1ccnc(C(=O)OC)c1

bond,radicals formed,enthalpy of homolysis (eV)
C-C,[CH]=C + COC(=O)c1c[c]ccn1,5.029
C-C,C=Cc1c[c]ncc1 + CO[C]=O,4.355
C-O,C=Cc1ccnc([C]=O)c1 + C[O],4.358
C-O,C=Cc1ccnc(C([O])=O)c1 + [CH3],3.789
C-H,[CH]=Cc1ccnc(C(=O)OC)c1 + [H],4.820
C-H,C=[C]c1ccnc(C(=O)OC)c1 + [H],4.510
C-H,C=Cc1[c]cnc(C(=O)OC)c1 + [H],4.905
C-H,C=Cc1c[c]nc(C(=O)OC)c1 + [H],4.662
C-H,[CH2]OC(=O)c1cc(C=C)ccn1 + [H],4.295
C-H,C=Cc1[c]c(C(=O)OC)ncc1 + [H],4.957

C=Cc1ccnc(C(F)(F)F)c1

bond,radicals formed,enthalpy of homolysis (eV)
C-C,[CH]=C + FC(F)(F)c1c[c]ccn1,5.046
C-C,C=Cc1c[c]ncc1 + F[C](F)F,4.533
C-F,C=Cc1ccnc([C](F)F)c1 + [F],5.160
C-H,[CH]=Cc1ccnc(C(F)(F)F)c1 + [H],4.824
C-H,C=[C]c1ccnc(C(F)(F)F)c1 + [H],4.500
C-H,C=Cc1[c]cnc(C(F)(F)F)c1 + [H],4.921
C-H,C=Cc1c[c]nc(C(F)(F)F)c1 + [H],4.696
C-H,C=Cc1[c]c(C(F)(F)F)ncc1 + [H],4.937

C=Cc1ccnc(C(N)=O)c1

bond,radicals formed,enthalpy of homolysis (eV)
C-C,[CH]=C + NC(=O)c1c[c]ccn1,5.032
C-C,C=Cc1c[c]ncc1 + N[C]=O,4.354
C-N,C=Cc1ccnc([C]=O)c1 + [NH2],4.561
C-H,[CH]=Cc1ccnc(C(N)=O)c1 + [H],4.821
C-H,C=[C]c1ccnc(C(N)=O)c1 + [H],4.509
C-H,C=Cc1[c]cnc(C(N)=O)c1 + [H],4.920
C-H,C=Cc1c[c]nc(C(N)=O)c1 + [H],4.694
N-H,C=Cc1ccnc(C([NH])=O)c1 + [H],5.044
C-H,C=Cc1[c]c(C(N)=O)ncc1 + [H],4.989